Bond dissociation enthalpies of NC(=O)CCc1cccc(CO)c1 (calculated, isolated molecules, 298.15 K, some bonds left out, ±2 kJ/mol):

bond: radicals formed | bond dissociation enthalpy (kJ/mol)
C-N: amino radical, [NH2] + O=[C]CCc1cccc(CO)c1 | 415.8
C-C: N[C]=O + [CH2]Cc1cccc(CO)c1 | 370.4
C-C: [CH2]C(N)=O + [CH2]c1cccc(CO)c1 | 314.8
C-C: [CH2]CC(N)=O + OCc1c[c]ccc1 | 433.6
C-C: NC(=O)CCc1c[c]ccc1 + [CH2]O | 414.4
C-O: [CH2]c1cccc(CCC(N)=O)c1 + hydroxyl radical, [OH] | 340.3
N-H: [NH]C(=O)CCc1cccc(CO)c1 + hydrogen atom, [H] | 470.0
C-H: NC(=O)[CH]Cc1cccc(CO)c1 + hydrogen atom, [H] | 395.4
C-H: NC(=O)CCc1[c]ccc(CO)c1 + hydrogen atom, [H] | 470.3
C-H: NC(=O)CCc1c[c]cc(CO)c1 + hydrogen atom, [H] | 470.3
C-H: NC(=O)CCc1cc[c]c(CO)c1 + hydrogen atom, [H] | 472.2
C-H: NC(=O)CCc1cccc([CH]O)c1 + hydrogen atom, [H] | 348.5
O-H: NC(=O)CCc1cccc(C[O])c1 + hydrogen atom, [H] | 438.4
C-H: NC(=O)CCc1[c]c(CO)ccc1 + hydrogen atom, [H] | 471.0